Electron affinities of radicals (computed, gas phase, 298.15 K, ±2 kJ/mol)

radical: anion, electron affinity (kJ/mol)
- C=C[CH]C(=O)c1cccc(N)c1: C=C[CH-]C(=O)c1cccc(N)c1, 192
- C=CCC(=O)c1cccc([NH])c1: C=CCC(=O)c1cccc([NH-])c1, 193
- C=CC[N]C=C: C=CC[N-]C=C, 136
- CCCC([NH])(N)C#N: CCCC([NH-])(N)C#N, 190
- [C]#CCc1cc([Si](C)(C)C)[nH]n1: [C-]#CCc1cc([Si](C)(C)C)[nH]n1, 289
- C#CCC1=N[N]C([Si](C)(C)C)=C1: C#CCc1cc([Si](C)(C)C)[n-]n1, 298
- [CH2]C(=O)Oc1cccnc1S(C)(=O)=O: [CH2-]C(=O)Oc1cccnc1S(C)(=O)=O, 258
- [CH2]S(=O)(=O)c1ncccc1OC(C)=O: [CH2-]S(=O)(=O)c1ncccc1OC(C)=O, 244
- [NH]C(=O)CC=Cc1cccc(C=O)c1: [NH-]C(=O)CC=Cc1cccc(C=O)c1, 313
- NC(=O)[CH]C=Cc1cccc(C=O)c1: NC(=O)[CH-]C=Cc1cccc(C=O)c1, 205
- O=C([CH]O)Nc1cccc(-c2ccccc2)c1: O=C([CH-]O)Nc1cccc(-c2ccccc2)c1, 143
- O=C(CO)[N]c1cccc(-c2ccccc2)c1: O=C(CO)[N-]c1cccc(-c2ccccc2)c1, 303
- O=C([N]c1ccccc1)NC1CCCc2ccccc2CC1: O=C([N-]c1ccccc1)NC1CCCc2ccccc2CC1, 250
- O=C([N]C1CCCc2ccccc2CC1)Nc1ccccc1: O=C([N-]C1CCCc2ccccc2CC1)Nc1ccccc1, 284